Computed reaction enthalpies from bond strengths (isolated molecules, 298.15 K, bond dissociation enthalpies in kJ/mol, machine-learned potential, ±2 kJ/mol)

O=C(Cl)CC1CCC1 + hydrogen fluoride, F → O=C(F)CC1CCC1 + hydrogen chloride, Cl
Broken: C-Cl in O=C(Cl)CC1CCC1 354.6, F-H in hydrogen fluoride, F 570.3
Formed: C-F in O=C(F)CC1CCC1 509.7, Cl-H in hydrogen chloride, Cl 431.1
ΔH = 924.9 - 940.8 = -15.9 kJ/mol

O=C(Cl)CO + ammonia, N → NC(O)C(=O)Cl + hydrogen, [H][H]
Broken: C-H in O=C(Cl)CO 344.3, N-H in ammonia, N 448.6
Formed: C-N in NC(O)C(=O)Cl 306.3, H-H in hydrogen, [H][H] 435.4
ΔH = 792.9 - 741.7 = 51.2 kJ/mol

O=C(Cl)Cc1ccc(F)cc1 + hydrogen sulfide, S → O=C(S)Cc1ccc(F)cc1 + hydrogen chloride, Cl
Broken: C-Cl in O=C(Cl)Cc1ccc(F)cc1 352.1, S-H in hydrogen sulfide, S 380.5
Formed: C-S in O=C(S)Cc1ccc(F)cc1 312.0, Cl-H in hydrogen chloride, Cl 431.1
ΔH = 732.6 - 743.1 = -10.5 kJ/mol